**Vibrations of CN(C)[C@H]1CCN(CO)C1, C7H16N2O (computed, isolated molecules, harmonic)**

Frequencies (harmonic, cm-1): 54, 85, 118, 158, 195, 241, 260, 275, 289, 338, 351, 376, 465, 489, 502, 615, 690, 795, 885, 902, 936, 968, 999, 1012, 1030, 1067, 1089, 1100, 1107, 1133, 1158, 1186, 1193, 1226, 1249, 1257, 1292, 1312, 1318, 1321, 1349, 1351, 1381, 1394, 1411, 1424, 1442, 1472, 1493, 1499, 1501, 1502, 1509, 1513, 1519, 1535, 2924, 2934, 2938, 2941, 3004, 3044, 3070, 3082, 3085, 3086, 3087, 3120, 3124, 3131, 3135, 3851
Zero-point energy: 621.4 kJ/mol
Entropy at 298.15 K (vibrations below 60 cm^-1 counted as 60): 424.6 J/(mol K)
Rotational constants (GHz): 2.769, 0.740, 0.639